Proton affinities, computed (isolated molecules, 298.15 K, machine-learned potential, ±0.6 kcal/mol):

**CC(=O)NC1NCC2CCCC21**

ion formed: atom; proton affinity (kcal/mol)
CC(=O)NC1[NH2+]CC2CCCC21: N; 234.5
CC(=[OH+])NC1NCC2CCCC21: O; 219.8

**CC(=O)NC1c2scc(OC(F)(F)F)c2CCC1F**

CC(=[OH+])NC1c2scc(OC(F)(F)F)c2CCC1F: O; 213.9
CC(=O)NC1c2scc([OH+]C(F)(F)F)c2CCC1F: O; 164.9